**Calculated geometry (gas phase, Å, at the energy minimum)**

COC[C@@H](C)[C@@H]1C[C@@H]2C[C@H]2[C@@H](NNCn2cnnn2)[C@H](NCN)N1, C14H29N9O:

53
COC[C@@H](C)[C@@H]1C[C@@H]2C[C@H]2[C@@H](NNCn2cnnn2)[C@H](NCN)N1
C 6.01 0.53 -0.51
O 4.65 0.89 -0.62
C 4.07 1.08 0.65
C 2.62 1.53 0.53
C 2.50 2.84 -0.24
C 1.69 0.43 0.01
C 1.82 0.15 -1.50
C 0.72 -0.82 -1.84
C -0.17 -0.95 -3.05
C -0.64 -0.21 -1.83
C -1.53 -0.58 -0.67
N -2.03 -1.95 -0.79
N -2.83 -2.39 0.31
C -4.22 -2.35 -0.03
N -4.70 -1.01 -0.41
C -4.78 -0.44 -1.62
N -5.05 0.84 -1.47
N -5.11 1.04 -0.12
N -4.89 -0.06 0.52
C -0.66 -0.33 0.59
N -1.53 -0.13 1.73
C -0.88 -0.06 3.04
N -1.80 -0.11 4.15
N 0.30 0.78 0.40
H 6.39 0.40 -1.52
H 6.12 -0.40 0.05
H 6.58 1.32 -0.01
H 4.63 1.85 1.20
H 4.13 0.15 1.23
H 2.31 1.72 1.57
H 3.02 3.64 0.29
H 1.46 3.12 -0.36
H 2.96 2.75 -1.22
H 1.97 -0.51 0.53
H 1.68 1.07 -2.06
H 2.82 -0.22 -1.71
H 0.79 -1.75 -1.29
H -0.54 -1.94 -3.25
H 0.02 -0.35 -3.93
H -0.60 0.86 -1.96
H -2.39 0.09 -0.63
H -1.25 -2.59 -0.84
H -2.64 -1.79 1.12
H -4.41 -3.00 -0.87
H -4.81 -2.66 0.83
H -4.64 -0.96 -2.54
H -0.09 -1.26 0.79
H -2.14 0.66 1.58
H -0.27 0.84 3.17
H -0.20 -0.91 3.10
H -2.44 -0.89 4.03
H -2.36 0.73 4.18
H 0.35 1.29 1.27

Rotational constants (GHz): 0.413, 0.125, 0.112

COC[C@@H](C)[C@@H]1C[C@H]2C[C@@H]2[C@@H](NNCn2cnnn2)[C@H](NCN)N1, C14H29N9O:

53
COC[C@@H](C)[C@@H]1C[C@H]2C[C@@H]2[C@@H](NNCn2cnnn2)[C@H](NCN)N1
C -1.18 4.65 3.36
O -1.34 3.31 2.98
C -0.11 2.62 2.97
C -0.30 1.16 2.60
C -1.30 0.48 3.53
C -0.61 0.95 1.11
C -1.94 1.62 0.64
C -2.40 0.85 -0.57
C -2.70 1.26 -1.98
C -1.36 0.68 -1.63
C -0.81 -0.71 -1.74
N -0.01 -0.81 -2.97
N 0.31 -2.19 -3.31
C 1.61 -2.22 -3.91
N 2.69 -1.77 -3.03
C 3.08 -0.53 -2.69
N 3.99 -0.62 -1.74
N 4.14 -1.94 -1.50
N 3.36 -2.64 -2.26
C 0.06 -0.93 -0.47
N 0.44 -2.33 -0.41
C 1.48 -2.63 0.56
N 1.86 -4.02 0.38
N -0.50 -0.49 0.81
H -0.77 4.72 4.37
H -0.51 5.18 2.68
H -2.16 5.12 3.34
H 0.58 3.10 2.26
H 0.35 2.69 3.97
H 0.68 0.69 2.76
H -2.29 0.91 3.44
H -0.99 0.60 4.57
H -1.35 -0.59 3.33
H 0.20 1.42 0.56
H -1.75 2.67 0.40
H -2.69 1.61 1.43
H -2.89 -0.08 -0.32
H -2.70 2.31 -2.25
H -3.43 0.66 -2.51
H -0.58 1.42 -1.59
H -1.64 -1.44 -1.74
H -0.62 -0.50 -3.71
H 0.39 -2.67 -2.41
H 1.62 -1.58 -4.80
H 1.85 -3.24 -4.19
H 2.69 0.36 -3.14
H 0.97 -0.34 -0.63
H -0.37 -2.91 -0.21
H 1.14 -2.50 1.59
H 2.30 -1.92 0.38
H 2.42 -4.33 1.16
H 2.42 -4.11 -0.46
H -1.36 -0.99 1.02

Rotational constants (GHz): 0.374, 0.136, 0.123